Acidities (calculated, gas phase, 298.15 K, machine-learned potential, ±0.6 kcal/mol)

CSNC(N)=S:

ion formed: atom | deprotonation enthalpy (kcal/mol)
CS[N-]C(N)=S: N | 344.1
CSNC([NH-])=S: N | 344.2

C[Si](C)(C)NC(=S)NC(=O)O:

C[Si](C)(C)NC(=S)NC(=O)[O-]: O | 320.4
C[Si](C)(C)[N-]C(=S)NC(=O)O: N | 324.4
C[Si](C)(C)NC(=S)[N-]C(=O)O: N | 330.5

C[Si](C)(C)NC(=S)NC1CCC1:

C[Si](C)(C)NC(=S)[N-]C1CCC1: N | 341.2
C[Si](C)(C)[N-]C(=S)NC1CCC1: N | 343.7

C[Si](C)(C)NC(N)=S:

C[Si](C)(C)NC([NH-])=S: N | 343.3
C[Si](C)(C)[N-]C(N)=S: N | 344.1

Cc1ccc(NC(=S)NS(C)=O)cc1:

Cc1ccc(NC(=S)[N-]S(C)=O)cc1: N | 323.5
Cc1ccc([N-]C(=S)NS(C)=O)cc1: N | 329.6

FC(F)(F)c1ccc(NC(=S)NC2CC2)cc1:

FC(F)(F)c1ccc(NC(=S)[N-]C2CC2)cc1: N | 330.0
FC(F)(F)c1ccc([N-]C(=S)NC2CC2)cc1: N | 331.0

FC(F)(F)c1ccc(NC(=S)NC2CCC2)cc1:

FC(F)(F)c1ccc(NC(=S)[N-]C2CCC2)cc1: N | 330.5
FC(F)(F)c1ccc([N-]C(=S)NC2CCC2)cc1: N | 330.9

FC(F)NC(=S)NCc1ccccc1:

FC(F)[N-]C(=S)NCc1ccccc1: N | 329.3
FC(F)NC(=S)[N-]Cc1ccccc1: N | 331.6

FCNC(=S)Nc1ccccc1:

FC[N-]C(=S)Nc1ccccc1: N | 332.1
FCNC(=S)[N-]c1ccccc1: N | 333.3

FNC(=S)Nc1ccc(F)cc1:

F[N-]C(=S)Nc1ccc(F)cc1: N | 324.1
FNC(=S)[N-]c1ccc(F)cc1: N | 328.9

Fc1ccc(NC(=S)NC2CO2)cc1:

Fc1ccc(NC(=S)[N-]C2CO2)cc1: N | 329.8
Fc1ccc([N-]C(=S)NC2CO2)cc1: N | 332.1

N#CCNC(=S)NCc1ccccc1:

N#CC[N-]C(=S)NCc1ccccc1: N | 330.9
N#CCNC(=S)[N-]Cc1ccccc1: N | 332.9
N#C[CH-]NC(=S)NCc1ccccc1: C | 346.9